Calculated enthalpies of isomers (gas phase, 298.15 K):

C4H9BrOS (±0.007 eV)

{"isomer": "CC[C@@H](Br)[S@](C)=O", "delta_h_relative_to_the_lowest_isomer_listed_ev": 0.000}
{"isomer": "CC[C@@H](Br)[S@@](C)=O", "delta_h_relative_to_the_lowest_isomer_listed_ev": 0.024}

C7H11NO3 (±0.009 eV)

{"isomer": "CC(=O)N[C@@H]1C[C@H]1OC(C)=O", "delta_h_relative_to_the_lowest_isomer_listed_ev": 0.000}
{"isomer": "CC(=O)N[C@@H]1C[C@@H]1OC(C)=O", "delta_h_relative_to_the_lowest_isomer_listed_ev": 0.019}

C8H14O (±0.018 eV)

{"isomer": "CC(C)(C)[C@@H]1C=COC1", "delta_h_relative_to_the_lowest_isomer_listed_ev": 0.000}
{"isomer": "C=CCCOCC(=C)C", "delta_h_relative_to_the_lowest_isomer_listed_ev": 0.931}
{"isomer": "C=CCCOCC1CC1", "delta_h_relative_to_the_lowest_isomer_listed_ev": 1.334}

C5H7BO2S (±0.018 eV)

{"isomer": "Cc1ccc(B(O)O)s1", "delta_h_relative_to_the_lowest_isomer_listed_ev": 0.000}
{"isomer": "OB(O)Cc1ccsc1", "delta_h_relative_to_the_lowest_isomer_listed_ev": 0.216}

C6H11FO2 (±0.008 eV)

{"isomer": "COC/C=C/[C@@H](O)CF", "delta_h_relative_to_the_lowest_isomer_listed_ev": 0.000}
{"isomer": "COC/C=C\\[C@@H](O)CF", "delta_h_relative_to_the_lowest_isomer_listed_ev": 0.064}

C9H7F3O (±0.01 eV)

{"isomer": "C#CC/C(=C\\C=C)C(=O)C(F)(F)F", "delta_h_relative_to_the_lowest_isomer_listed_ev": 0.000}
{"isomer": "C#CC/C(=C/C=C)C(=O)C(F)(F)F", "delta_h_relative_to_the_lowest_isomer_listed_ev": 0.125}

C14H14O (±0.03 eV)

{"isomer": "OCc1ccc(Cc2ccccc2)cc1", "delta_h_relative_to_the_lowest_isomer_listed_ev": 0.000}
{"isomer": "Cc1ccccc1OCc1ccccc1", "delta_h_relative_to_the_lowest_isomer_listed_ev": 0.161}
{"isomer": "Cc1cccc(OCc2ccccc2)c1", "delta_h_relative_to_the_lowest_isomer_listed_ev": 0.181}
{"isomer": "C/C(=C\\c1ccc(C)cc1)c1ccco1", "delta_h_relative_to_the_lowest_isomer_listed_ev": 0.684}
{"isomer": "C=CC[C@@H](c1ccccc1)c1ccco1", "delta_h_relative_to_the_lowest_isomer_listed_ev": 1.136}
{"isomer": "c1ccc(Cc2ccc(C3CC3)o2)cc1", "delta_h_relative_to_the_lowest_isomer_listed_ev": 1.215}
{"isomer": "c1cc(CC2CC2)cc(-c2ccco2)c1", "delta_h_relative_to_the_lowest_isomer_listed_ev": 1.231}
{"isomer": "C#C[C@@H]1CCC(=O)[C@@H](c2ccccc2)C1", "delta_h_relative_to_the_lowest_isomer_listed_ev": 1.458}
{"isomer": "C#CC/C=C/c1cccc(CC(C)=O)c1", "delta_h_relative_to_the_lowest_isomer_listed_ev": 2.050}
{"isomer": "C#CC[C@@H](C=O)/C=C/c1ccc(C)cc1", "delta_h_relative_to_the_lowest_isomer_listed_ev": 2.297}
{"isomer": "C#C[C@@H]1CCC=C1c1ccc(OC)cc1", "delta_h_relative_to_the_lowest_isomer_listed_ev": 2.405}
{"isomer": "C#CCC=C=CCc1ccc(OC)cc1", "delta_h_relative_to_the_lowest_isomer_listed_ev": 3.794}

C10H11BBrClN3O4P (±0.013 eV)

{"isomer": "C#CN[C@@](Cl)(Br)c1onc(C#N)c1B(O)O[P@@](C)COC", "delta_h_relative_to_the_lowest_isomer_listed_ev": 0.000}
{"isomer": "C#CN[C@@](Cl)(Br)c1onc(C#N)c1B(O)O[P@](C)COC", "delta_h_relative_to_the_lowest_isomer_listed_ev": 0.065}